Proton affinities (calculated, gas phase, 298.15 K, from a machine-learned potential, ±0.02 eV)

**COc1cnc(OC)nc1**

ion formed	atom	proton affinity (eV)
COc1cnc(OC)[nH+]c1	N	9.647
COc1cnc([OH+]C)nc1	O	8.240
COc1ncc([OH+]C)cn1	O	7.782

**COc1cnc(S(C)(=O)=O)nc1**

ion formed	atom	proton affinity (eV)
COc1cnc(S(C)(=O)=O)[nH+]c1	N	9.272
COc1cnc(S(C)(=O)=[OH+])nc1	O	8.867
C[OH+]c1cnc(S(C)(=O)=O)nc1	O	7.245

**COc1cnc(S)nc1**

ion formed	atom	proton affinity (eV)
COc1cnc(S)[nH+]c1	N	9.384
C[OH+]c1cnc(S)nc1	O	7.622